Calculated conformers (gas phase, atoms numbered as in the SMILES, hydrogens last, from a machine-learned potential, ±0.4 kJ/mol)

O=C(CO)CC(=O)[C@H]1CO1:

conformer: shape, relative energy (kJ/mol)
1: O1-C2-C3-O4 3°; C2-C3-O4-H13 -4°; O1-C2-C5-C6 -88°; C2-C5-C6-O7 -73°; C5-C6-C8-C9 -42°; hydrogen bond O4-H···O1 2.07 Å, 0.00
2: O1-C2-C3-O4 2°; C2-C3-O4-H13 -2°; O1-C2-C5-C6 43°; C2-C5-C6-O7 -127°; C5-C6-C8-C9 -75°; hydrogen bond O4-H···O1 2.05 Å, 2.91
3: O1-C2-C3-O4 -4°; C2-C3-O4-H13 6°; O1-C2-C5-C6 -31°; C2-C5-C6-O7 115°; C5-C6-C8-C9 -60°; hydrogen bond O4-H···O1 2.05 Å, 4.33
4: O1-C2-C3-O4 -153°; C2-C3-O4-H13 62°; O1-C2-C5-C6 56°; C2-C5-C6-O7 -133°; C5-C6-C8-C9 -74°; hydrogen bond O4-H···O10 2.11 Å, 6.16

O=C(CO)CC(=O)CCl:

1: O1-C2-C3-O4 5°; C2-C3-O4-H12 -7°; O1-C2-C5-C6 24°; C2-C5-C6-O7 -128°; C5-C6-C8-Cl9 32°; hydrogen bond O4-H···O1 2.06 Å, 0.00
2: O1-C2-C3-O4 0°; C2-C3-O4-H12 0°; O1-C2-C5-C6 -69°; C2-C5-C6-O7 -95°; C5-C6-C8-Cl9 64°; hydrogen bond O4-H···O1 2.06 Å, 3.18
3: O1-C2-C3-O4 -178°; C2-C3-O4-H12 -66°; O1-C2-C5-C6 -102°; C2-C5-C6-O7 -54°; C5-C6-C8-Cl9 55°; hydrogen bond O4-H···O7 2.00 Å, 5.54
4: O1-C2-C3-O4 -165°; C2-C3-O4-H12 -71°; O1-C2-C5-C6 -112°; C2-C5-C6-O7 -57°; C5-C6-C8-Cl9 -60°; hydrogen bond O4-H···O7 1.97 Å, 8.15

O=C(CO)CC(=O)CF:

1: O1-C2-C3-O4 -5°; C2-C3-O4-H12 6°; O1-C2-C5-C6 -25°; C2-C5-C6-O7 122°; C5-C6-C8-F9 -12°; hydrogen bond O4-H···O1 2.06 Å, 0.00
2: O1-C2-C3-O4 -1°; C2-C3-O4-H12 3°; O1-C2-C5-C6 -99°; C2-C5-C6-O7 -5°; C5-C6-C8-F9 5°; hydrogen bond O4-H···O1 2.05 Å, 4.44
3: O1-C2-C3-O4 -173°; C2-C3-O4-H12 69°; O1-C2-C5-C6 106°; C2-C5-C6-O7 21°; C5-C6-C8-F9 -10°; hydrogen bond O4-H···O7 2.09 Å, 5.85

O=C(CO)CC(=O)OC(F)(F)F:

1: O1-C2-C3-O4 -1°; C2-C3-O4-H15 2°; O1-C2-C5-C6 -2°; C2-C5-C6-O7 -98°; C5-C6-O8-C9 -176°; hydrogen bond O4-H···O1 2.06 Å, 0.00
2: O1-C2-C3-O4 2°; C2-C3-O4-H15 -1°; O1-C2-C5-C6 -101°; C2-C5-C6-O7 -10°; C5-C6-O8-C9 179°; hydrogen bond O4-H···O1 2.06 Å, 0.48
3: O1-C2-C3-O4 -179°; C2-C3-O4-H15 -74°; O1-C2-C5-C6 -109°; C2-C5-C6-O7 -29°; C5-C6-O8-C9 178°; hydrogen bond O4-H···O7 2.12 Å, 0.51
4: O1-C2-C3-O4 162°; C2-C3-O4-H15 158°; O1-C2-C5-C6 122°; C2-C5-C6-O7 -17°; C5-C6-O8-C9 178°, 3.68